**Conformers (calculated, gas phase, atoms numbered as in the SMILES, hydrogens last, ±0.004 eV)**

C[C@@H]1CNCCCC[C@H]1/C=C\C1CCCCC1:

conformer,shape,ΔE (eV)
1,C8-C9-C10-C11 56°; C10-C11-C12-C13 -124°; C11 on C12 equatorial,0.000
2,C8-C9-C10-C11 -114°; C10-C11-C12-C13 123°; C11 on C12 equatorial,0.005
3,C8-C9-C10-C11 58°; C10-C11-C12-C13 -119°; C11 on C12 equatorial,0.036
4,C8-C9-C10-C11 60°; C10-C11-C12-C13 123°; C11 on C12 equatorial,0.058
5,C8-C9-C10-C11 57°; C10-C11-C12-C13 114°; C11 on C12 equatorial,0.099

NCOC(=O)[C@@H](O)F:

conformer,shape,ΔE (eV)
1,H9-N1-C2-O3 62°; N1-C2-O3-C4 -178°; C2-O3-C4-O5 -3°; O3-C4-C6-O7 163°; C4-C6-O7-H14 27°; hydrogen bond O7-H···O5 2.14 Å,0.000
2,H9-N1-C2-O3 -100°; N1-C2-O3-C4 71°; C2-O3-C4-O5 1°; O3-C4-C6-O7 163°; C4-C6-O7-H14 27°; hydrogen bond O7-H···O5 2.14 Å,0.067
3,H9-N1-C2-O3 -111°; N1-C2-O3-C4 -177°; C2-O3-C4-O5 1°; O3-C4-C6-O7 -38°; C4-C6-O7-H14 42°,0.206